## Calculated enthalpies of homolysis of C=CC(CC#N)OC=C[SiH3] (gas phase, 298.15 K, ±0.5 kcal/mol)

bond  radicals formed                                enthalpy of homolysis (kcal/mol)
C-O   C=C[CH]CC#N + [O]C=C[SiH3]                     53.1
C-C   C=C[CH]OC=C[SiH3] + [CH2]C#N                   66.6
C-H   C=C[C](CC#N)OC=C[SiH3] + [H] (hydrogen atom)   84.2
Si-H  C=CC(CC#N)OC=C[SiH2] + [H] (hydrogen atom)     90.6
C-H   C=CC([CH]C#N)OC=C[SiH3] + [H] (hydrogen atom)  94.4
C-C   [CH]=C (vinyl radical) + N#CC[CH]OC=C[SiH3]    99.1
C-Si  [CH]=COC(C=C)CC#N + [SiH3]                     100.9
C-O   C=CC([O])CC#N + [CH]=C[SiH3]                   101.6
C-H   C=CC(CC#N)OC=[C][SiH3] + [H] (hydrogen atom)   105.5
C-H   C=CC(CC#N)O[C]=C[SiH3] + [H] (hydrogen atom)   108.1
C-H   C=[C]C(CC#N)OC=C[SiH3] + [H] (hydrogen atom)   109.6
C-H   [CH]=CC(CC#N)OC=C[SiH3] + [H] (hydrogen atom)  111.8
C-C   [CH2]C(C=C)OC=C[SiH3] + [C]#N                  121.1